Tautomeric equilibria, computed (gas phase, 298.15 K, ±0.02 eV)

| tautomer A | tautomer B | ΔH (A to B) (eV) | ΔG (A to B) (eV) |
| --- | --- | --- | --- |
| OCCc1c[nH]cn1 | OCCc1cnc[nH]1 | 0.062 | 0.046 |
| CC(C)(C)C(CCl)CCC(N)=O | CC(C)(C)C(CCl)CC=C(N)O | 0.924 | 0.954 |
| CC(C)(C)C(CCl)CCC(N)=O | CC(C)(C)C(CCl)CCC(=N)O | 0.546 | 0.549 |
| CC(=O)CC(O)(O)COc1ccccc1 | CC(O)=CC(O)(O)COc1ccccc1 | 0.379 | 0.402 |
| CC(=O)CC(O)(O)COc1ccccc1 | C=C(O)CC(O)(O)COc1ccccc1 | 0.540 | 0.564 |
| CC(=O)NC1(O)CS1 | CC(O)=NC1(O)CS1 | 0.501 | 0.523 |
| CC(=O)NC1(O)CS1 | C=C(O)NC1(O)CS1 | 1.089 | 1.107 |